**Geometry, computed (gas phase, Å, at the energy minimum)**

29
C12H14O3
C 1.10 0.01 0.47
H 3.99 -3.72 1.89
H 2.35 -3.44 2.45
C -2.04 1.47 -1.11
C 2.95 -3.90 1.65
C -0.08 0.82 0.19
H 1.32 -2.43 -1.48
C -0.93 0.65 -0.91
H 3.21 -1.33 1.14
H 1.67 0.31 1.34
C -4.23 3.17 -1.42
H -1.73 3.47 1.60
H -4.70 2.18 -1.42
O 2.16 -3.88 -0.59
C 2.84 -1.75 0.21
O -3.38 3.34 -0.31
H 2.75 -4.96 1.61
H -0.72 -0.13 -1.62
H 0.24 2.02 1.95
H 3.60 -1.62 -0.56
C -1.49 2.68 0.90
H -3.69 3.30 -2.36
C 1.58 -1.05 -0.21
H -2.66 1.30 -1.97
C -0.40 1.86 1.09
C -2.32 2.49 -0.20
O 0.99 -1.53 -1.34
H -5.00 3.93 -1.33
C 2.61 -3.25 0.35
SMILES: COc1ccc(/C=C(\O)CC(C)=O)cc1

26
C11H12O3
H 0.57 -2.45 -0.27
H -0.08 2.97 -0.87
C -1.86 -0.58 -1.75
C -0.95 -4.08 -1.42
O -1.64 -2.91 -1.81
H 0.53 2.30 3.13
H -1.50 -4.91 -1.85
C -1.43 0.67 -1.34
O 2.73 0.27 2.50
H 0.89 4.38 0.51
C 2.30 1.39 2.40
C 0.10 2.19 -0.13
C -1.15 -1.72 -1.36
C -0.30 0.83 -0.53
H -0.92 -4.18 -0.33
C 0.40 -0.32 -0.16
H 0.07 -4.08 -1.81
C -0.01 -1.59 -0.57
H -2.73 -0.70 -2.37
H 1.31 -0.24 0.42
H 2.98 2.26 2.40
H -1.99 1.54 -1.65
H 0.26 0.79 2.21
C 0.60 2.57 1.05
C 0.83 1.72 2.26
O 0.97 3.87 1.31
SMILES: COc1ccc(/C=C(/O)CC=O)cc1

26
C11H12O3
H 2.68 0.02 4.00
H 2.44 -0.27 1.76
H -2.78 -0.39 -3.15
H -0.50 2.73 2.58
C -0.36 0.50 -0.01
C 1.04 1.28 2.30
C -2.29 -2.42 -3.56
C -1.16 0.15 -1.19
H -3.18 -2.54 -4.19
H 3.62 1.20 3.05
C 1.52 0.25 1.51
H -0.20 -2.53 -2.40
C 2.85 1.08 3.81
C -0.14 1.93 1.95
H 1.21 -0.94 -0.24
C 0.82 -0.14 0.36
H 3.17 1.56 4.73
O -1.68 -3.40 -3.20
C -0.97 -0.84 -2.08
H -1.74 2.05 0.55
O 0.09 -1.69 -2.01
H -1.38 -0.65 -4.17
C -1.88 -1.00 -3.26
C -0.82 1.54 0.81
H -2.01 0.79 -1.37
O 1.65 1.73 3.44
SMILES: COc1ccc(/C=C(\O)CC=O)cc1

28
C11H14O3
H 3.70 -3.51 2.06
O -1.83 3.60 -1.08
H -1.92 3.32 -3.14
C 2.81 -1.99 1.20
C -1.04 -0.24 0.36
H -2.45 2.75 1.21
C -0.90 1.37 -1.46
H -2.01 0.49 2.13
C -1.95 2.00 0.62
C -0.67 0.10 -0.94
H 3.68 -1.50 0.77
C -0.80 -1.57 0.94
H -0.21 -0.64 -1.57
C -1.54 2.33 -0.67
C -1.70 0.74 1.12
H -1.74 4.98 -2.53
H 1.25 -3.85 1.46
H -1.62 -2.02 1.50
C 0.33 -2.29 0.87
O 3.06 -3.39 1.36
C 1.62 -1.83 0.26
H -0.35 3.87 -2.51
H 2.58 -1.53 2.16
C -1.43 3.95 -2.39
H 1.54 -0.79 -0.02
O 0.34 -3.54 1.41
H -0.60 1.59 -2.47
H 1.84 -2.41 -0.65
SMILES: COc1ccc(/C=C(/O)CCO)cc1